**Calculated acidities (gas phase, 298.15 K, ±1.8 kJ/mol)**

CSCC(C)O

ion formed: atom, deprotonation enthalpy (kJ/mol)
CSCC(C)[O-]: O, 1548.7

CSCC(C)S

CSCC(C)[S-]: S, 1457.7

CSCC(C)S(C)(=O)=O

CSC[C-](C)S(C)(=O)=O: C, 1511.5
[CH2-]S(=O)(=O)C(C)CSC: C, 1514.6

C#CCCN=NC

[C-]#CCCN=NC: C, 1581.5